## Reaction thermochemistry (computed, gas phase, 298.15 K, machine-learned potential, ±0.6 kcal/mol)

| reaction | type | ΔH (kcal/mol) |
| --- | --- | --- |
| CCCSCC(C)=O + C#N ⇌ CCCSCC(C)(O)C#N | addition of hydrogen cyanide to the carbonyl group | -11.4 |
| CSN1CCC(S)C1 + ClCl ⇌ CSN1CC(S)C(Cl)C1 + Cl | chlorination of a saturated carbon | -32.2 |
| c1ncc(C2CC2)s1 + ClCl ⇌ ClC1CC1c1cncs1 + Cl | chlorination of a saturated carbon | -27.4 |
| Nc1nc(Cl)c[nH]1 + ClCl ⇌ Nc1nc(Cl)c(Cl)[nH]1 + Cl | chlorination of the aromatic ring | -25.3 |
| O=CNC(=S)NCF + ClCl ⇌ O=CNC(=S)NC(F)Cl + Cl | chlorination of a saturated carbon | -28.4 |
| ClC=CC1CC1 + C ⇌ C=CCl + CC1CC1 | exchange of groups with methane | 6.5 |
| O=C1CCC(CO)N1 + ClCl ⇌ O=C1CCC(C(O)Cl)N1 + Cl | chlorination of a saturated carbon | -34.5 |
| CCC1CC(C)C1 + [H][H] ⇌ CCCC(C)CC | opening of the four-membered ring with hydrogen | -31.7 |